Distorted molecules: calculated positions (Å) and forces (eV/Å, ±0.009); atoms in the order of the SMILES, hydrogens last

CC/C=C\C(=O)OCC(N)=O

Energy above the relaxed shape: 1.18 eV

Positions:
C1 -2.17 2.23 -2.02
C2 -2.36 1.64 -0.62
C3 -2.18 0.16 -0.65
C4 -1.10 -0.55 -0.30
C5 0.16 0.04 0.19
O6 0.47 1.20 0.21
O7 1.15 -1.13 0.74
C8 2.24 -0.47 1.15
C9 3.10 -1.65 1.58
N10 2.56 -2.87 1.40
O11 4.20 -1.44 2.04
H12 -1.15 2.05 -2.36
H13 -2.85 1.78 -2.74
H14 -2.34 3.30 -2.01
H15 -3.37 1.86 -0.28
H16 -1.65 2.10 0.06
H17 -3.03 -0.41 -1.01
H18 -1.11 -1.63 -0.37
H19 2.77 0.09 0.39
H20 2.08 0.18 2.01
H21 3.11 -3.67 1.66
H22 1.65 -2.98 1.00

Forces:
C1 0.00 0.03 -0.03
C2 -0.04 -0.06 0.02
C3 -0.03 0.20 0.00
C4 0.60 -0.44 0.26
C5 0.79 -0.77 0.44
O6 0.19 -2.04 0.29
O7 -6.06 3.79 -3.00
C8 2.58 -0.80 1.22
C9 1.21 0.64 0.47
N10 0.15 -0.39 0.07
O11 0.39 -0.29 0.18
H12 0.01 0.00 -0.01
H13 0.01 0.00 0.00
H14 0.00 -0.03 0.01
H15 0.03 0.00 0.00
H16 -0.01 0.02 0.02
H17 0.04 -0.01 0.01
H18 0.03 0.02 0.02
H19 -0.03 0.02 -0.18
H20 -0.08 0.07 0.11
H21 0.06 0.07 0.02
H22 0.17 -0.05 0.08

C=C[C@@H](C#N)N/C=C/c1ccc(N)cc1

Energy above the relaxed shape: 2.64 eV

Positions:
C1 -2.10 -3.04 -4.13
C2 -1.34 -2.69 -3.28
C3 -0.87 -1.74 -2.36
C4 -1.81 -0.64 -2.65
N5 -2.57 0.21 -2.88
N6 -0.90 -2.15 -0.97
C7 -0.48 -1.25 0.02
C8 0.11 -0.06 -0.18
C9 0.64 0.78 0.90
C10 1.05 0.27 2.13
C11 1.51 1.10 3.14
C12 1.59 2.48 2.95
N13 2.12 3.31 3.94
C14 1.20 3.00 1.71
C15 0.74 2.16 0.71
H16 -2.81 -2.23 -4.30
H17 -2.22 -3.93 -4.72
H18 -0.43 -3.75 -3.07
H19 0.13 -1.36 -2.56
H20 -1.73 -2.66 -0.73
H21 -0.63 -1.63 1.02
H22 0.18 0.35 -1.18
H23 1.04 -0.80 2.30
H24 1.84 0.67 4.08
H25 1.81 4.26 3.88
H26 2.01 2.95 4.87
H27 1.27 4.06 1.54
H28 0.43 2.59 -0.24

Forces:
C1 -7.99 -0.22 -7.01
C2 11.85 -6.47 6.83
C3 -0.79 3.29 1.15
C4 0.07 1.46 0.81
N5 -0.17 -0.01 -0.15
N6 -0.13 -0.40 -0.32
C7 0.01 0.05 -0.09
C8 0.02 0.03 -0.03
C9 -0.01 0.01 -0.02
C10 0.02 0.01 0.02
C11 0.00 -0.05 0.00
C12 0.01 0.04 0.04
N13 -0.01 -0.03 -0.03
C14 0.01 0.03 0.00
C15 -0.01 -0.01 -0.04
H16 -0.99 -0.06 -0.90
H17 0.36 0.02 0.34
H18 -2.18 2.68 -0.39
H19 -0.05 -0.30 -0.25
H20 0.01 -0.03 0.01
H21 0.00 -0.03 -0.01
H22 -0.01 0.00 0.02
H23 0.00 0.00 0.00
H24 -0.01 0.01 -0.01
H25 0.00 0.01 0.00
H26 0.00 0.00 0.00
H27 0.00 -0.02 0.00
H28 0.00 -0.01 0.02